Isomers (computed, gas phase, 298.15 K, ±0.3 kcal/mol)

**C17H25BrN2O3S**

isomer,enthalpy above the lowest of these (kcal/mol)
CC(C)(C/C=N/O)[C@@]1(Br)CCCC[C@@H]1S(=O)(=O)Nc1ccccc1,1.4
CC(C)(C/C=N/O)[C@@]1(Br)CCCC[C@H]1S(=O)(=O)Nc1ccccc1,0.0
CC(C)(C/C=N\O)[C@@]1(Br)CCCC[C@H]1S(=O)(=O)Nc1ccccc1,3.1
CC(C)(C/C=N\O)[C@@]1(Br)CCCC[C@@H]1S(=O)(=O)Nc1ccccc1,2.1

**C14H17N3O2S2**

isomer,enthalpy above the lowest of these (kcal/mol)
CO[C@@H]1c2cc(O)ccc2C[C@H](SC)[C@H]1Cc1nnns1,0.0
CO[C@@H]1c2cc(O)ccc2C[C@@H](SC)[C@@H]1Cc1nnns1,0.0
CO[C@@H]1c2cc(O)ccc2C[C@@H](SC)[C@H]1Cc1nnns1,0.2
CO[C@@H]1c2cc(O)ccc2C[C@H](SC)[C@@H]1Cc1nnns1,1.7